Isomers, computed (gas phase, 298.15 K, from a machine-learned potential, ±3 kJ/mol):

C14H12N2O

{"isomer": "COc1ccc2nc(-c3ccccc3)[nH]c2c1", "enthalpy_above_the_lowest_of_these_kj_per_mol": 4.1}
{"isomer": "N#Cc1ccc(COCc2ccncc2)cc1", "enthalpy_above_the_lowest_of_these_kj_per_mol": 102.7}
{"isomer": "COc1ccc(-c2cccnc2CC#N)cc1", "enthalpy_above_the_lowest_of_these_kj_per_mol": 78.4}
{"isomer": "NC(=O)/C=C/c1cccc(-c2ccncc2)c1", "enthalpy_above_the_lowest_of_these_kj_per_mol": 0.0}
{"isomer": "N#Cc1ccc(/C=C/C=C/C=C/C(N)=O)cc1", "enthalpy_above_the_lowest_of_these_kj_per_mol": 88.4}
{"isomer": "CN(c1cocn1)c1cccc2ccccc12", "enthalpy_above_the_lowest_of_these_kj_per_mol": 71.4}

C9H15N3O

{"isomer": "CN(C)[C@H]1CCCc2[nH]ncc2O1", "enthalpy_above_the_lowest_of_these_kj_per_mol": 62.4}
{"isomer": "c1nnoc1CNC1CCCCC1", "enthalpy_above_the_lowest_of_these_kj_per_mol": 114.6}
{"isomer": "CC[C@H](O)c1nccnc1N(C)C", "enthalpy_above_the_lowest_of_these_kj_per_mol": 0.0}